Isomers (computed, isolated molecules, 298.15 K, ±3 kJ/mol)

C14H21N:

{"isomer": "CC[C@H]1CC[C@H](c2ccc(N)cc2)CC1", "enthalpy_above_the_lowest_of_these_kj_per_mol": 0.0}
{"isomer": "Cc1ccc([C@H]2CC[C@H](CN)CC2)cc1", "enthalpy_above_the_lowest_of_these_kj_per_mol": 17.6}
{"isomer": "NC[C@H]1CC[C@H](Cc2ccccc2)CC1", "enthalpy_above_the_lowest_of_these_kj_per_mol": 23.7}
{"isomer": "CC(C)[C@H]1CC[C@H](c2ccncc2)CC1", "enthalpy_above_the_lowest_of_these_kj_per_mol": 24.8}

C14H12S:

{"isomer": "S=C(Cc1ccccc1)c1ccccc1", "enthalpy_above_the_lowest_of_these_kj_per_mol": 0.0}
{"isomer": "C(/C=C/c1cccs1)=C\\c1ccccc1", "enthalpy_above_the_lowest_of_these_kj_per_mol": 45.6}
{"isomer": "C=C/C=C/c1cccc(-c2cccs2)c1", "enthalpy_above_the_lowest_of_these_kj_per_mol": 53.4}
{"isomer": "C=Cc1cccc(/C=C/c2cccs2)c1", "enthalpy_above_the_lowest_of_these_kj_per_mol": 57.7}
{"isomer": "Cc1ccc(C=C=Cc2cccs2)cc1", "enthalpy_above_the_lowest_of_these_kj_per_mol": 106.4}
{"isomer": "CC#Cc1cccc(Cc2cccs2)c1", "enthalpy_above_the_lowest_of_these_kj_per_mol": 117.7}
{"isomer": "C(=CCc1ccccc1)=Cc1cccs1", "enthalpy_above_the_lowest_of_these_kj_per_mol": 126.9}
{"isomer": "C(=CCc1cccs1)=Cc1ccccc1", "enthalpy_above_the_lowest_of_these_kj_per_mol": 126.9}
{"isomer": "C#CC[C@@H](c1ccccc1)c1cccs1", "enthalpy_above_the_lowest_of_these_kj_per_mol": 150.0}
{"isomer": "Cc1ccc([C@@H]2C=C2c2cccs2)cc1", "enthalpy_above_the_lowest_of_these_kj_per_mol": 182.2}
{"isomer": "C1=C(c2cccs2)[C@@H]1Cc1ccccc1", "enthalpy_above_the_lowest_of_these_kj_per_mol": 196.5}
{"isomer": "C1=C(Cc2ccccc2)[C@@H]1c1cccs1", "enthalpy_above_the_lowest_of_these_kj_per_mol": 203.1}